# Conformers (computed, gas phase, atoms numbered as in the SMILES, hydrogens last, ±0.4 kJ/mol)

## C[C@@H]1CCC=C[C@@H]1[S@](C)=O

conformer: shape, ΔE (kJ/mol)
1: C6-C7-S8-C9 51°, 0.0
2: C6-C7-S8-C9 171°, 2.2
3: C6-C7-S8-C9 75°, 7.1
4: C6-C7-S8-C9 -75°, 11.9
5: C6-C7-S8-C9 -48°, 12.6

## C[C@@H]1CCC=C[C@H]1[S@@](C)=O

1: C6-C7-S8-C9 -159°, 0.0
2: C6-C7-S8-C9 70°, 0.2
3: C6-C7-S8-C9 -67°, 1.5
4: C6-C7-S8-C9 -136°, 5.9

## C[C@@H]1CCC=C[C@H]1[S@](C)=O

1: C6-C7-S8-C9 -64°, 0.0
2: C6-C7-S8-C9 54°, 3.0
3: C6-C7-S8-C9 -70°, 7.1
4: C6-C7-S8-C9 -159°, 7.9
5: C6-C7-S8-C9 60°, 9.0

## C[C@@H]1CCC=C[C@H]1c1ccncc1

1: C6-C7-C8-C9 50°, 0.0
2: C6-C7-C8-C9 29°, 4.4

## CC[C@@H]1C=CCC[C@H]1Br

1: C1-C2-C3-C4 64°, 0.0
2: C1-C2-C3-C4 -69°, 0.7
3: C1-C2-C3-C4 -175°, 9.9

## CC[C@@H]1C=CCC[C@@H]1C(=O)O

1: C1-C2-C3-C4 -59°; C7-C8-C9-O10 -8°; C8-C9-O11-H25 179°, 0.0
2: C1-C2-C3-C4 65°; C7-C8-C9-O10 -15°; C8-C9-O11-H25 179°, 4.3
3: C1-C2-C3-C4 -58°; C7-C8-C9-O10 168°; C8-C9-O11-H25 -179°, 4.6
4: C1-C2-C3-C4 -178°; C7-C8-C9-O10 -93°; C8-C9-O11-H25 -177°, 5.6
5: C1-C2-C3-C4 -70°; C7-C8-C9-O10 -97°; C8-C9-O11-H25 -177°, 7.9